## Heats of reaction (calculated, gas phase, 298.15 K, ±3 kJ/mol)

{"reaction": "ClC1Cc2ncccc2N1 + hydrogen chloride (Cl) = c1cnc2c(c1)NCC2 + chlorine (ClCl)", "type": "reverse of the chlorination of a saturated carbon", "reaction_enthalpy_kj_per_mol": 144}
{"reaction": "Clc1ccnc2c1NCN2 + hydrogen chloride (Cl) = c1cnc2c(c1)NCN2 + chlorine (ClCl)", "type": "reverse of the chlorination of the aromatic ring", "reaction_enthalpy_kj_per_mol": 124}
{"reaction": "O=[N+]([O-])c1ccc2c(n1)CCO2 + water (O) = c1cnc2c(c1)OCC2 + nitric acid (O[N+](=O)[O-])", "type": "reverse of the nitration of the aromatic ring with nitric acid", "reaction_enthalpy_kj_per_mol": 124}
{"reaction": "O=S1CCc2ncccc21 + water (O) = c1cnc2c(c1)SCC2 + hydrogen peroxide (OO)", "type": "reverse of the oxidation of the sulfur atom with hydrogen peroxide", "reaction_enthalpy_kj_per_mol": 200}
{"reaction": "ClC1Cc2nccnc21 + hydrogen chloride (Cl) = c1cnc2c(n1)CC2 + chlorine (ClCl)", "type": "reverse of the chlorination of a saturated carbon", "reaction_enthalpy_kj_per_mol": 116}
{"reaction": "ClC1CCc2nccnc21 + hydrogen chloride (Cl) = c1cnc2c(n1)CCC2 + chlorine (ClCl)", "type": "reverse of the chlorination of a saturated carbon", "reaction_enthalpy_kj_per_mol": 122}
{"reaction": "O=[N+]([O-])c1cnc2c(n1)C1NCC1NCC2 + water (O) = c1cnc2c(n1)CCNC1CNC21 + nitric acid (O[N+](=O)[O-])", "type": "reverse of the nitration of the aromatic ring with nitric acid", "reaction_enthalpy_kj_per_mol": 93}
{"reaction": "Clc1cnc2c(n1)OCC2 + hydrogen chloride (Cl) = c1cnc2c(n1)CCO2 + chlorine (ClCl)", "type": "reverse of the chlorination of the aromatic ring", "reaction_enthalpy_kj_per_mol": 123}
{"reaction": "Clc1ccnc2c3c(ccc12)CC3 + hydrogen chloride (Cl) = c1cnc2c3c(ccc2c1)CC3 + chlorine (ClCl)", "type": "reverse of the chlorination of the aromatic ring", "reaction_enthalpy_kj_per_mol": 123}
{"reaction": "ClC1Cc2ccc3cccnc3c2N1 + hydrogen chloride (Cl) = c1cnc2c3c(ccc2c1)CCN3 + chlorine (ClCl)", "type": "reverse of the chlorination of a saturated carbon", "reaction_enthalpy_kj_per_mol": 146}